**Proton affinities, calculated (isolated molecules, 298.15 K, ±2 kJ/mol)**

**CC(=NO)OC(F)(F)F**

ion formed	atom	proton affinity (kJ/mol)
CC(=[NH+]O)OC(F)(F)F	N	831.9
CC(=N[OH2+])OC(F)(F)F	O	733.4
CC(=NO)[OH+]C(F)(F)F	O	688.3

**C#Cc1cccc(C(=O)OC(F)(F)F)c1S**

ion formed	atom	proton affinity (kJ/mol)
C#Cc1cccc(C(=[OH+])OC(F)(F)F)c1S	O	816.4
C#Cc1cccc(C(=O)OC(F)(F)F)c1[SH2+]	S	776.4